Enthalpies of homolysis of N#CCCl, calculated (isolated molecules, 298.15 K, ±1.6 kJ/mol)

bond	radicals formed	enthalpy of homolysis (kJ/mol)
C-Cl	[CH2]C#N + [Cl]	297.3
C-H	N#C[CH]Cl + [H]	378.4
C-C	[C]#N + [CH2]Cl	471.0